Interaction energies (computed, isolated molecules, molecules kept rigid in the shapes that they have in contact, zero with the same shapes far apart, ±0.4 kJ/mol)

**O=CS and OC=O, O···H**

distance (Å): energy (kJ/mol)
1.38: -9
1.58: -38
1.78: -44
1.98: -41
2.18: -35
2.48: -26
2.78: -19
3.28: -11
3.78: -7
4.78: -3
5.78: -2
7.78: -1

**NC[N+](=O)[O-] and water, O, H···O**

1.69: -16
1.89: -27
2.09: -30
2.29: -28
2.49: -25
2.79: -20
3.09: -16
3.59: -10
4.09: -6
5.09: -3
6.09: -2
8.09: 0

**CC(=O)[C@@H]1CO1 and ammonia, N, C···N**

2.77: -11
2.97: -18
3.17: -19
3.37: -18
3.57: -17
3.87: -13
4.17: -11
4.67: -7
5.17: -5
6.17: -2
7.17: -1
9.17: -1

**C[C@@H](O)C(N)=O and toluene, Cc1ccccc1, N···C**

3.14: -16
3.34: -26
3.54: -28
3.74: -27
3.94: -24
4.24: -19
4.54: -15
5.04: -9
5.54: -6
6.54: -3
7.54: -2
9.54: -1

**N#CC#CCF and chloroform, ClC(Cl)Cl, C···Cl**

3.08: -7
3.28: -14
3.48: -16
3.68: -15
3.88: -13
4.18: -10
4.48: -8
4.98: -5
5.48: -3
6.48: -2
7.48: -1
9.48: 0

**C=CC[C@@H]1CN1 and OC=O, N···H**

1.31: -19
1.51: -55
1.71: -63
1.91: -59
2.11: -51
2.41: -38
2.71: -28
3.21: -16
3.71: -10
4.71: -4
5.71: -2
7.71: -1